Computed effects of one substituent (isolated molecules, 298.15 K, from a machine-learned potential, ±0.5 kcal/mol):

Bond dissociation enthalpy:

substituent,molecule,product,bond dissociation enthalpy (kcal/mol)
methoxy,COCOC(=O)C(N)OC,COC[O] + COC(N)[C]=O,95.3
chloro,COC(N)C(=O)OCCl,COC(N)[C]=O + [O]CCl,95.4
hydroxy,COC(N)C(=O)OCO,COC(N)[C]=O + [O]CO,98.2
ethyl,CCCOC(=O)C(N)OC,CCC[O] + COC(N)[C]=O,99.2
tert-butyl,COC(N)C(=O)OCC(C)(C)C,COC(N)[C]=O + CC(C)(C)C[O],98.9
vinyl,C=CCOC(=O)C(N)OC,C=CC[O] + COC(N)[C]=O,99.1
hydroxymethyl,COC(N)C(=O)OCCO,COC(N)[C]=O + [O]CCO,99.4
carbamoyl,COC(N)C(=O)OCC(N)=O,COC(N)[C]=O + NC(=O)C[O],98.7

Deprotonation enthalpy:

substituent,molecule,product,deprotonation enthalpy (kcal/mol)
cyano,CC(C)CS(=O)(=O)NCC#N,CC(C)CS(=O)(=O)N[CH-]C#N,350.6
carboxy,CC(C)CS(=O)(=O)NCC(=O)O,CC(C)CS(=O)(=O)N[CH-]C(=O)O,345.9
methylsulfonyl,CC(C)CS(=O)(=O)NCS(C)(=O)=O,CC(C)CS(=O)(=O)N[CH-]S(C)(=O)=O,351.6
methoxycarbonyl,COC(=O)CNS(=O)(=O)CC(C)C,COC(=O)[CH-]NS(=O)(=O)CC(C)C,350.3
formyl,CC(C)CS(=O)(=O)NCC=O,CC(C)CS(=O)(=O)N[CH-]C=O,339.5
nitro,CC(C)CS(=O)(=O)NC[N+](=O)[O-],CC(C)CS(=O)(=O)N[CH-][N+](=O)[O-],337.4
carbamoyl,CC(C)CS(=O)(=O)NCC(N)=O,CC(C)CS(=O)(=O)N[CH-]C(N)=O,353.3
acetyl,CC(=O)CNS(=O)(=O)CC(C)C,CC(=O)[CH-]NS(=O)(=O)CC(C)C,342.5

Proton affinity:

substituent,molecule,product,proton affinity (kcal/mol)
propargyl,C#CCC(O)CS,C#CCC([OH2+])CS,194.3
methoxymethyl,COCC(O)CS,COCC([OH2+])CS,200.1
carboxy,O=C(O)C(O)CS,O=C(O)C([OH2+])CS,189.9
ethyl,CCC(O)CS,CCC([OH2+])CS,194.6
chloromethyl,OC(CS)CCl,[OH2+]C(CS)CCl,190.0
trimethylsilyl,C[Si](C)(C)C(O)CS,C[Si](C)(C)C([OH2+])CS,199.4
benzyl,OC(CS)Cc1ccccc1,[OH2+]C(CS)Cc1ccccc1,199.8
chloro,OC(Cl)CS,[OH2+]C(Cl)CS,180.5